Bonds broken and formed (computed, isolated molecules, 298.15 K, bond dissociation enthalpies in kcal/mol, ±0.5 kcal/mol)

C#CCC=CC(N)=O + methane (C) -> propyne (C#CC) + CC=CC(N)=O; broken C-C in C#CCC=CC(N)=O 108.7, C-H in methane (C) 104.7; formed C-C in propyne (C#CC) 126.2, C-H in CC=CC(N)=O 85.9; ΔH 213.4 - 212.1 = 1.3 kcal/mol

C#CCC=CC1CC1 + hydrogen fluoride (F) -> FCC=CC1CC1 + acetylene (C#C); broken C-C in C#CCC=CC1CC1 108.0, F-H in hydrogen fluoride (F) 136.3; formed C-F in FCC=CC1CC1 95.4, C-H in acetylene (C#C) 133.2; ΔH 244.3 - 228.6 = 15.7 kcal/mol

C#CCC=CCl + hydrogen peroxide (OO) -> water (O) + C#CC(O)C=CCl; broken H-C in C#CCC=CCl 77.5, O-O in hydrogen peroxide (OO) 50.1; formed H-O in water (O) 118.6, C-O in C#CC(O)C=CCl 69.8; ΔH 127.6 - 188.4 = -60.8 kcal/mol

C#CCC=CN(C)C + hydrogen ([H][H]) -> acetylene (C#C) + CC=CN(C)C; broken C-C in C#CCC=CN(C)C 108.3, H-H in hydrogen ([H][H]) 104.1; formed C-H in acetylene (C#C) 133.2, C-H in CC=CN(C)C 84.9; ΔH 212.4 - 218.1 = -5.7 kcal/mol

C#CCC=C[N+](=O)[O-] + chloromethane (CCl) -> methane (C) + C#CC(Cl)C=C[N+](=O)[O-]; broken H-C in C#CCC=C[N+](=O)[O-] 78.5, C-Cl in chloromethane (CCl) 83.6; formed H-C in methane (C) 104.7, C-Cl in C#CC(Cl)C=C[N+](=O)[O-] 56.9; ΔH 162.1 - 161.6 = 0.5 kcal/mol

C=C(C)C=CC(=O)O + ammonia (N) -> methylamine (CN) + C=CC=CC(=O)O; broken C-C in C=C(C)C=CC(=O)O 90.8, N-H in ammonia (N) 107.2; formed C-N in methylamine (CN) 84.2, C-H in C=CC=CC(=O)O 99.4; ΔH 198.0 - 183.6 = 14.4 kcal/mol